Relaxed molecules: computed positions (Å); atoms in no particular order

{"atoms": ["C", "H", "C", "O", "H", "H", "H", "C", "H", "H", "H", "H", "H", "C", "C", "C", "H", "C", "H", "C", "H", "H", "H", "H", "C", "H", "C", "C"],
 "positions": [[3.695, -2.307, 4.1], [-0.724, -0.077, 0.126], [-3.241, 2.062, -2.063], [3.384, -1.045, 4.684], [-0.762, 1.801, -3.222], [4.575, -2.312, 3.467], [-2.692, 0.198, -4.052], [1.377, -0.603, 1.69], [2.28, 0.483, 0.044], [0.431, -0.969, 2.077], [-4.275, 1.772, -1.883], [1.546, -1.884, 4.036], [-3.192, 2.537, -3.045], [1.338, 0.104, 0.43], [-0.906, 1.257, -2.292], [-2.32, 0.844, -2.018], [3.455, -0.459, 2.034], [-2.77, -0.202, -3.039], [-2.952, 2.802, -1.317], [2.499, -0.826, 2.392], [1.134, 1.394, -1.884], [-2.386, 0.402, -1.023], [-2.153, -1.098, -2.983], [-3.808, -0.484, -2.869], [2.512, -1.56, 3.663], [3.572, -3.161, 4.754], [0.177, 1.023, -1.534], [0.206, 0.311, -0.273]]}

SMILES: CC(C)\C=C/C=C/C=C/[C@H]1CO1

{"atoms": ["C", "C", "H", "H", "O", "O", "S", "H", "H", "N", "C", "C", "H", "C", "H", "C", "H", "C", "S"],
 "positions": [[-2.62, 1.196, -0.193], [-2.862, -0.139, -0.046], [0.853, 1.025, -2.423], [0.063, -1.588, 1.559], [2.765, 1.03, -0.772], [1.581, -0.587, 0.304], [0.683, -1.958, 2.687], [-3.314, 1.962, 0.116], [2.979, -1.361, 3.071], [2.626, -0.634, 1.257], [-0.669, 0.317, -1.105], [-1.362, 1.456, -0.802], [0.808, -0.728, -2.249], [1.82, 0.306, -0.702], [-3.731, -0.618, 0.371], [0.696, 0.216, -1.714], [-0.98, 2.445, -1.009], [2.228, -1.257, 2.3], [-1.563, -1.08, -0.65]]}

SMILES: O=C(Cc1cccs1)O/N=C\S

{"atoms": ["C", "H", "H", "H", "H", "N", "C", "C", "C", "H", "C", "C", "C", "C", "C", "C", "H", "H", "C", "H", "H", "H", "C", "H", "C", "H", "O", "N"],
 "positions": [[1.881, 1.858, 1.449], [3.283, 2.773, -0.922], [4.154, 1.389, -0.276], [-3.242, 0.647, -0.019], [1.423, 2.483, 3.458], [-0.039, 1.243, 2.738], [2.135, 0.953, -0.883], [3.429, 1.698, -1.031], [-2.974, -2.502, -1.273], [-3.355, -3.127, -2.068], [1.108, 1.9, 2.604], [-2.055, -3.015, -0.363], [-1.564, -2.216, 0.664], [-2.921, -0.378, -0.131], [1.405, 1.083, 0.397], [-3.408, -1.186, -1.153], [-0.85, -2.593, 1.38], [3.86, 1.511, -2.012], [1.633, 0.196, -1.865], [2.157, 0.097, -2.805], [0.697, -0.327, -1.734], [-4.128, -0.786, -1.853], [-2.001, -0.904, 0.76], [-1.721, -4.039, -0.448], [-0.395, 0.537, 1.663], [2.807, 2.406, 1.385], [-1.565, -0.116, 1.819], [0.245, 0.415, 0.518]]}

SMILES: C=C(C)c1ccnc(Oc2ccccc2)n1